## Reaction energies (calculated, isolated molecules, 298.15 K, machine-learned potential, ±3 kJ/mol)

reaction: type; reaction enthalpy (kJ/mol)
ClCCCCC1CC1 + O (water) -> OCCCCC1CC1 + Cl (hydrogen chloride): exchange of chlorine for hydroxyl; 28.7
ClCCCCC1CC1 + [H][H] (hydrogen) -> CCCCCCCCl: opening of the three-membered ring with hydrogen; -150.8
CC(C)(C)C=NCc1ccccc1 + ClCl (chlorine) -> CC(C)(C)C=NC(Cl)c1ccccc1 + Cl (hydrogen chloride): chlorination of a saturated carbon; -127.6
CC(C)(C)C=NCc1ccccc1 + O[N+](=O)[O-] (nitric acid) -> CC(C)(C)C=NCc1cccc([N+](=O)[O-])c1 + O (water): nitration of the aromatic ring with nitric acid; -130.2
FC(F)(F)c1ccc(C2C=CNC=C2)cc1 + O[N+](=O)[O-] (nitric acid) -> O=[N+]([O-])c1cc(C2C=CNC=C2)ccc1C(F)(F)F + O (water): nitration of the aromatic ring with nitric acid; -96.7
FC(F)(F)c1ccc(C2C=CNC=C2)cc1 + Br (hydrogen bromide) -> FC(F)(F)c1ccc(C2C=CNCC2Br)cc1: addition of hydrogen bromide to the C=C bond; -47.2
COCNc1cccc(SC)c1 + OO (hydrogen peroxide) -> COCNc1cccc(S(C)=O)c1 + O (water): oxidation of the sulfur atom with hydrogen peroxide; -212.1
COCNc1cccc(SC)c1 + ClCl (chlorine) -> COC(Cl)Nc1cccc(SC)c1 + Cl (hydrogen chloride): chlorination of a saturated carbon; -136.8
CC(=O)c1cccc(S(=O)(=O)NCCN)c1 + C (methane) -> CC (ethane) + NCCNS(=O)(=O)c1cccc(C=O)c1: exchange of groups with methane; 36.0
CC(=O)c1cccc(S(=O)(=O)NCCN)c1 + CO (methanol) -> COC(C)(O)c1cccc(S(=O)(=O)NCCN)c1: addition of methanol to the carbonyl group; -28.2
CC(Br)c1cccs1 + N (ammonia) -> CC(N)c1cccs1 + Br (hydrogen bromide): exchange of bromine for amino; 16.4
CC(Br)c1cccs1 + ClCl (chlorine) -> CC(Br)c1ccc(Cl)s1 + Cl (hydrogen chloride): chlorination of the aromatic ring; -105.7
C=C(C)C=CCc1ccccc1 + ClCl (chlorine) -> C=C(C)C=CC(Cl)c1ccccc1 + Cl (hydrogen chloride): chlorination of a saturated carbon; -121.2
C=C(C)C=CCc1ccccc1 + BrBr (bromine) -> CC(Br)(C=CCc1ccccc1)CBr: addition of bromine to the C=C bond; -108.1
NC(=O)c1ccc2cccnc2c1 + O[N+](=O)[O-] (nitric acid) -> NC(=O)c1ccc2ccc([N+](=O)[O-])nc2c1 + O (water): nitration of the aromatic ring with nitric acid; -119.2
NC(=O)c1ccc2cccnc2c1 + ClCl (chlorine) -> NC(=O)c1ccc2cc(Cl)cnc2c1 + Cl (hydrogen chloride): chlorination of the aromatic ring; -118.9